# Calculated acidities (gas phase, 298.15 K, ±0.6 kcal/mol)

## N#Cc1ncnc(Cc2ccn(C(=O)Nc3cc(Cl)ccn3)c2)n1

ion formed: atom | deprotonation enthalpy (kcal/mol)
- N#Cc1ncnc(Cc2ccn(C(=O)[N-]c3cc(Cl)ccn3)c2)n1: N | 327.1

## N#Cc1nn[nH]c1B(O)OB(O)O

- N#Cc1nn[n-]c1B(O)OB(O)O: N | 325.9
- N#Cc1nn[nH]c1B([O-])OB(O)O: O | 333.2
- N#Cc1nn[nH]c1B(O)OB([O-])O: O | 334.9

## N#Cc1nn[nH]n1

- N#Cc1nn[n-]n1: N | 312.4